Geometry and vibrations (calculated, isolated molecules, Å, at the energy minimum):

CCC#C[C@]1(Br)O[C@H](N)[C@H]2OCC[C@@H](CN)NC[C@]2(F)[C@@H]1OC, C15H25BrFN3O3

48
C15H25BrFN3O3
C 5.22 0.20 -2.80
C -1.61 -0.26 2.81
H 5.76 -1.16 -4.39
H 1.77 -0.75 -3.08
H -5.32 -0.18 1.02
C 3.07 1.00 -1.45
H 0.74 2.60 1.39
O -1.13 0.89 2.12
N -2.98 0.18 0.01
H -1.39 -1.77 1.30
H 1.31 -2.30 -2.35
H 0.28 -0.40 1.28
H 4.41 -1.71 -3.41
H -2.37 0.12 3.50
C 1.02 -1.27 -2.48
C -1.75 0.01 -0.73
C 0.63 0.68 -1.18
H -3.63 -1.74 0.40
H 0.36 1.04 -2.18
N 1.60 1.42 2.84
C -0.57 0.85 -0.24
H -2.56 -2.14 2.52
C -4.54 -0.38 1.75
C -3.32 -0.86 0.97
Br 1.67 3.39 -1.16
H -1.47 -1.04 -0.75
H 0.05 -1.22 -2.99
C -0.10 0.62 1.20
C -2.19 -1.33 1.90
H 0.93 1.76 3.51
H 1.79 0.45 3.04
H -4.30 0.58 2.23
N -5.02 -1.39 2.68
O 2.15 1.28 0.64
C 1.89 1.43 -0.71
O 0.93 -0.70 -1.18
H 5.70 1.07 -3.26
H -5.97 -1.20 2.95
C 1.06 1.56 1.52
H 5.94 -0.21 -2.10
H -4.48 -1.39 3.54
H -0.80 -0.69 3.42
H -1.91 0.32 -1.77
C 4.87 -0.83 -3.86
C 4.05 0.65 -2.05
F -1.01 2.17 -0.31
H 4.17 -0.42 -4.59
H -2.96 1.08 0.47

Harmonic vibrations (cm^-1): 15, 34, 42, 56, 60, 75, 87, 109, 117, 122, 141, 161, 165, 183, 187, 202, 210, 229, 234, 245, 249, 281, 284, 296, 309, 315, 328, 332, 344, 354, 405, 430, 437, 468, 477, 489, 505, 518, 538, 576, 603, 613, 700, 730, 773, 787, 797, 820, 834, 850, 858, 875, 907, 922, 962, 978, 990, 998, 1008, 1034, 1062, 1079, 1086, 1093, 1095, 1112, 1119, 1138, 1148, 1160, 1163, 1182, 1184, 1196, 1199, 1200, 1213, 1226, 1241, 1256, 1277, 1291, 1296, 1300, 1317, 1338, 1352, 1358, 1363, 1367, 1372, 1378, 1389, 1402, 1414, 1415, 1425, 1438, 1442, 1479, 1487, 1488, 1501, 1503, 1505, 1508, 1512, 1518, 1520, 1528, 1655, 1666, 2317, 2973, 2995, 3010, 3015, 3027, 3038, 3046, 3046, 3050, 3066, 3072, 3073, 3087, 3090, 3091, 3100, 3114, 3129, 3130, 3144, 3507, 3513, 3540, 3597, 3611
Zero-point energy: 11.034 eV
Entropy at 298.15 K (vibrations below 60 cm^-1 counted as 60): 698.6 J/(mol K)
Rotational constants (GHz): 0.373, 0.127, 0.115

C[C@H](O)CC(=O)C[C@H]1CO1, C7H12O3

22
C7H12O3
O -0.93 -0.43 2.25
O 1.64 -0.77 0.04
C 0.19 -1.15 2.79
C 0.44 -0.82 -0.14
H 1.16 -0.81 2.45
H 2.14 0.56 -1.50
H 0.86 1.89 -0.21
H 0.10 -1.39 3.85
C -0.32 2.54 -1.87
H -1.20 0.49 -0.26
H -1.46 -2.47 2.24
C -0.33 0.25 -0.87
C -0.72 -1.78 1.85
H 0.23 -2.90 0.30
H -0.68 2.15 -2.83
C -0.36 -2.00 0.39
H -1.18 2.84 -1.27
H 0.29 3.42 -2.07
O 1.60 1.18 -2.00
H -0.70 -0.18 -1.80
H -1.28 -2.11 -0.18
C 0.50 1.49 -1.16

Harmonic vibrations (cm^-1): 40, 55, 89, 129, 153, 202, 239, 305, 342, 368, 417, 444, 467, 556, 582, 666, 781, 843, 864, 880, 905, 945, 960, 975, 1065, 1078, 1094, 1107, 1144, 1170, 1179, 1187, 1229, 1245, 1298, 1307, 1332, 1371, 1396, 1410, 1430, 1444, 1462, 1484, 1493, 1509, 1536, 1756, 3008, 3025, 3044, 3056, 3077, 3114, 3123, 3124, 3136, 3139, 3224, 3790
Zero-point energy: 5.071 eV
Entropy at 298.15 K (vibrations below 60 cm^-1 counted as 60): 427.9 J/(mol K)
Rotational constants (GHz): 2.588, 0.737, 0.677

FC(F)(F)Oc1cc(C(F)(F)F)on1, C5HF6NO2

15
C5HF6NO2
C -0.08 -0.27 0.97
F -2.35 -1.46 2.21
N -0.02 0.31 -1.23
C -1.25 -0.59 0.38
F -3.55 -0.44 0.73
O 1.91 0.76 0.04
F 3.75 1.65 -0.63
H 0.23 -0.40 1.99
C 2.56 1.28 -1.06
F -2.74 -2.38 0.30
F 1.93 2.34 -1.54
C -2.49 -1.22 0.91
F 2.70 0.39 -2.02
O -1.24 -0.26 -0.92
C 0.65 0.29 -0.11

Harmonic vibrations (cm^-1): 25, 32, 81, 100, 119, 169, 265, 283, 347, 403, 412, 459, 462, 550, 557, 590, 626, 677, 706, 726, 756, 798, 826, 918, 975, 982, 1050, 1112, 1217, 1221, 1232, 1266, 1266, 1305, 1358, 1493, 1553, 1681, 3301
Zero-point energy: 1.978 eV
Entropy at 298.15 K (vibrations below 60 cm^-1 counted as 60): 450.8 J/(mol K)
Rotational constants (GHz): 2.173, 0.289, 0.280

N#Cc1ccc(C/C(O)=C\C(=O)O)cc1, C11H9NO3

24
C11H9NO3
H 2.89 0.62 -2.53
C 1.73 -1.77 -0.41
C 0.44 -1.30 -0.24
H -2.05 -0.45 -0.42
N 5.04 -1.95 -1.55
H -1.75 0.84 -1.60
C 3.96 -1.56 -1.41
H -0.25 -1.83 0.40
H 0.58 1.44 -2.22
C -2.22 -0.03 2.25
H -1.01 3.25 0.63
C 2.20 0.09 -1.89
C -1.43 1.41 0.39
H -1.79 2.09 2.35
H 2.06 -2.66 0.09
C -1.80 1.24 1.67
C 0.01 -0.14 -0.89
O -1.03 2.61 -0.09
O -2.23 -1.12 1.73
H -2.86 -0.73 3.85
C 2.62 -1.07 -1.23
C -1.40 0.37 -0.69
O -2.61 0.14 3.53
C 0.90 0.54 -1.72

Harmonic vibrations (cm^-1): 22, 41, 60, 76, 129, 138, 179, 196, 261, 298, 370, 408, 411, 420, 452, 496, 520, 549, 556, 599, 626, 655, 678, 716, 764, 769, 830, 844, 859, 866, 901, 959, 980, 1001, 1013, 1043, 1126, 1141, 1176, 1200, 1218, 1228, 1230, 1286, 1319, 1337, 1353, 1381, 1446, 1463, 1482, 1547, 1613, 1659, 1698, 1780, 2280, 3073, 3164, 3185, 3190, 3197, 3210, 3211, 3778, 3806
Zero-point energy: 4.926 eV
Entropy at 298.15 K (vibrations below 60 cm^-1 counted as 60): 486.1 J/(mol K)
Rotational constants (GHz): 1.209, 0.300, 0.261

C#CC/C=C\[C@H](O)N(C)C, C8H13NO

23
C8H13NO
C -1.62 3.23 1.18
H -0.71 -0.02 1.35
H -0.45 -0.71 -2.18
C -0.32 1.20 -1.37
N 0.53 -1.54 0.51
C -0.56 -2.43 0.13
H -0.28 -3.00 -0.75
O 1.76 -1.65 -1.48
H 0.67 3.06 -1.04
H 1.08 1.84 0.15
C 1.07 -0.78 -0.61
H 1.77 -0.06 -0.17
H -0.16 -1.30 2.45
H 2.30 -2.22 -0.91
H -1.11 1.55 -2.02
H -1.49 -1.88 -0.09
H -0.76 -3.12 0.94
C -0.76 2.79 0.45
H -2.37 3.62 1.82
C 0.13 -0.68 1.61
C 0.05 -0.08 -1.45
H 0.97 -0.06 1.92
C 0.26 2.24 -0.44

Harmonic vibrations (cm^-1): 44, 49, 102, 127, 208, 218, 264, 273, 299, 315, 325, 384, 395, 449, 467, 538, 585, 625, 646, 653, 761, 870, 928, 947, 985, 1010, 1044, 1070, 1084, 1109, 1128, 1193, 1206, 1246, 1265, 1292, 1318, 1324, 1389, 1399, 1439, 1463, 1469, 1476, 1493, 1508, 1512, 1528, 1715, 2176, 2972, 2978, 3029, 3043, 3076, 3087, 3107, 3119, 3138, 3157, 3178, 3464, 3809
Zero-point energy: 5.360 eV
Entropy at 298.15 K (vibrations below 60 cm^-1 counted as 60): 437.9 J/(mol K)
Rotational constants (GHz): 2.121, 0.799, 0.669